Computed vibrations (gas phase, harmonic)

**N#Cc1ccc([C@H]2C(=O)NC(=O)[C@@H]2CN)cc1, C12H11N3O2**

Harmonic vibrations (cm^-1): 26, 34, 48, 96, 110, 131, 136, 156, 213, 231, 277, 280, 301, 400, 406, 436, 471, 515, 548, 554, 564, 615, 633, 650, 652, 664, 743, 751, 771, 833, 845, 854, 872, 911, 940, 953, 976, 989, 1003, 1042, 1090, 1129, 1130, 1184, 1196, 1201, 1208, 1223, 1234, 1281, 1312, 1328, 1340, 1355, 1366, 1378, 1387, 1421, 1447, 1506, 1550, 1612, 1662, 1666, 1800, 1842, 2281, 3030, 3044, 3052, 3087, 3182, 3184, 3211, 3211, 3511, 3599, 3623
Zero-point energy: 136.5 kcal/mol
Entropy at 298.15 K (vibrations below 60 cm^-1 counted as 60): 513.0 J/(mol K)
Rotational constants (GHz): 1.037, 0.250, 0.225

**N#Cc1ccc([C@H]2C(=O)NC(=O)[C@H]2CO)cc1, C12H10N2O3**

Harmonic vibrations (cm^-1): 22, 27, 48, 105, 120, 135, 145, 160, 208, 264, 276, 325, 362, 406, 420, 443, 480, 531, 547, 555, 563, 626, 648, 654, 679, 697, 730, 766, 782, 812, 845, 854, 871, 934, 976, 989, 1006, 1037, 1044, 1095, 1129, 1135, 1196, 1203, 1220, 1225, 1230, 1242, 1269, 1303, 1328, 1339, 1360, 1366, 1377, 1392, 1447, 1451, 1518, 1549, 1612, 1660, 1793, 1842, 2283, 3022, 3058, 3094, 3106, 3179, 3184, 3212, 3213, 3615, 3770
Zero-point energy: 128.8 kcal/mol
Entropy at 298.15 K (vibrations below 60 cm^-1 counted as 60): 505.5 J/(mol K)
Rotational constants (GHz): 0.853, 0.283, 0.246